# Computed conformers (isolated molecules, atoms numbered as in the SMILES, hydrogens last, from a machine-learned potential, ±0.4 kJ/mol)

## N#C[C@H](CCc1cnncn1)c1cc(/C=N\O)ccn1

| conformer | shape | energy above the lowest (kJ/mol) |
| --- | --- | --- |
| 1 | C2-C3-C4-C5 -176°; C3-C4-C5-C6 81°; C4-C5-C6-C7 -126°; C2-C3-C12-C13 56°; C13-C14-C15-N16 11° | 0.00 |
| 2 | C2-C3-C4-C5 -179°; C3-C4-C5-C6 -57°; C4-C5-C6-C7 132°; C2-C3-C12-C13 -125°; C13-C14-C15-N16 -28° | 1.71 |
| 3 | C2-C3-C4-C5 159°; C3-C4-C5-C6 55°; C4-C5-C6-C7 62°; C2-C3-C12-C13 -116°; C13-C14-C15-N16 -3° | 4.82 |
| 4 | C2-C3-C4-C5 176°; C3-C4-C5-C6 -62°; C4-C5-C6-C7 130°; C2-C3-C12-C13 31°; C13-C14-C15-N16 177° | 5.03 |
| 5 | C2-C3-C4-C5 -60°; C3-C4-C5-C6 -178°; C4-C5-C6-C7 -105°; C2-C3-C12-C13 12°; C13-C14-C15-N16 178° | 6.04 |

## N#C[C@H](CN)c1nccc2cc3cnncc3cc12

| conformer | shape | energy above the lowest (kJ/mol) |
| --- | --- | --- |
| 1 | C2-C3-C4-N5 -54°; C3-C4-N5-H23 61°; C2-C3-C6-N7 117° | 0.00 |
| 2 | C2-C3-C4-N5 56°; C3-C4-N5-H23 61°; C2-C3-C6-N7 -131° | 2.10 |
| 3 | C2-C3-C4-N5 63°; C3-C4-N5-H23 -73°; C2-C3-C6-N7 115° | 2.36 |
| 4 | C2-C3-C4-N5 172°; C3-C4-N5-H23 62°; C2-C3-C6-N7 113° | 2.38 |
| 5 | C2-C3-C4-N5 174°; C3-C4-N5-H23 61°; C2-C3-C6-N7 -130° | 4.03 |

## N#C[C@H](COc1cnc2c(n1)CCN2)C(=O)O[C@H]1[C@H]2CCC[C@H]21

| conformer | shape | energy above the lowest (kJ/mol) |
| --- | --- | --- |
| 1 | C2-C3-C4-O5 -174°; C3-C4-O5-C6 -78°; C4-O5-C6-C7 -173°; C2-C3-C15-O16 67°; C3-C15-O17-C18 -176° | 0.00 |
| 2 | C2-C3-C4-O5 -172°; C3-C4-O5-C6 -77°; C4-O5-C6-C7 -179°; C2-C3-C15-O16 -114°; C3-C15-O17-C18 -178° | 4.76 |
| 3 | C2-C3-C4-O5 -179°; C3-C4-O5-C6 149°; C4-O5-C6-C7 -171°; C2-C3-C15-O16 -113°; C3-C15-O17-C18 -179° | 6.45 |
| 4 | C2-C3-C4-O5 62°; C3-C4-O5-C6 -178°; C4-O5-C6-C7 175°; C2-C3-C15-O16 117°; C3-C15-O17-C18 177° | 9.79 |
| 5 | C2-C3-C4-O5 -64°; C3-C4-O5-C6 -180°; C4-O5-C6-C7 -178°; C2-C3-C15-O16 -174°; C3-C15-O17-C18 178° | 10.62 |

## N#C[C@H](COc1cnc2c(n1)CCN2)C(=O)O[C@@H]1[C@H]2CCC[C@H]21

| conformer | shape | energy above the lowest (kJ/mol) |
| --- | --- | --- |
| 1 | C2-C3-C4-O5 -65°; C3-C4-O5-C6 180°; C4-O5-C6-C7 -178°; C2-C3-C15-O16 -172°; C3-C15-O17-C18 174° | 0.00 |
| 2 | C2-C3-C4-O5 -71°; C3-C4-O5-C6 -177°; C4-O5-C6-C7 177°; C2-C3-C15-O16 -2°; C3-C15-O17-C18 -174° | 1.71 |
| 3 | C2-C3-C4-O5 61°; C3-C4-O5-C6 78°; C4-O5-C6-C7 -179°; C2-C3-C15-O16 -120°; C3-C15-O17-C18 -178° | 2.42 |
| 4 | C2-C3-C4-O5 53°; C3-C4-O5-C6 77°; C4-O5-C6-C7 176°; C2-C3-C15-O16 11°; C3-C15-O17-C18 -178° | 4.81 |
| 5 | C2-C3-C4-O5 66°; C3-C4-O5-C6 -177°; C4-O5-C6-C7 178°; C2-C3-C15-O16 42°; C3-C15-O17-C18 -176° | 6.54 |

## N#C/C(Cc1cccc(C(=O)Nc2nnsn2)c1)=N/OCN

| conformer | shape | energy above the lowest (kJ/mol) |
| --- | --- | --- |
| 1 | C2-C3-C4-C5 -90°; C3-C4-C5-C6 94°; C8-C9-C10-O11 -152°; C9-C10-N12-C13 -179°; C10-N12-C13-N14 -172° | 0.00 |
| 2 | C2-C3-C4-C5 -103°; C3-C4-C5-C6 -119°; C8-C9-C10-O11 -36°; C9-C10-N12-C13 -26°; C10-N12-C13-N14 -22° | 2.47 |
| 3 | C2-C3-C4-C5 78°; C3-C4-C5-C6 -117°; C8-C9-C10-O11 -37°; C9-C10-N12-C13 -30°; C10-N12-C13-N14 161° | 5.04 |
| 4 | C2-C3-C4-C5 79°; C3-C4-C5-C6 59°; C8-C9-C10-O11 -159°; C9-C10-N12-C13 179°; C10-N12-C13-N14 -167° | 13.00 |
| 5 | C2-C3-C4-C5 -65°; C3-C4-C5-C6 -96°; C8-C9-C10-O11 -26°; C9-C10-N12-C13 179°; C10-N12-C13-N14 165° | 14.43 |

## N#C[C@H](Cc1ccoc1)c1ccccc1C#CS

| conformer | shape | energy above the lowest (kJ/mol) |
| --- | --- | --- |
| 1 | C2-C3-C4-C5 172°; C3-C4-C5-C6 83°; C2-C3-C10-C11 40° | 0.00 |
| 2 | C2-C3-C4-C5 69°; C3-C4-C5-C6 -72°; C2-C3-C10-C11 23° | 0.29 |
| 3 | C2-C3-C4-C5 68°; C3-C4-C5-C6 79°; C2-C3-C10-C11 24° | 0.99 |
| 4 | C2-C3-C4-C5 -66°; C3-C4-C5-C6 73°; C2-C3-C10-C11 27° | 1.11 |
| 5 | C2-C3-C4-C5 -67°; C3-C4-C5-C6 -87°; C2-C3-C10-C11 25° | 1.79 |